Enthalpies of isomers, calculated (isolated molecules, 298.15 K, ±0.2 kcal/mol)

C13H11N7O

| isomer | ΔH relative to the lowest isomer listed (kcal/mol) |
| --- | --- |
| CC(=O)Nc1ccc2nnc(/C=C/c3c[nH]nn3)nc2c1 | 0.0 |
| CC(=O)Nc1ccc2nnc(/C=C\c3c[nH]nn3)nc2c1 | 1.5 |

C7H11ClO3

| isomer | ΔH relative to the lowest isomer listed (kcal/mol) |
| --- | --- |
| COCCC(=O)/C=C(\O)CCl | 0.0 |
| COCCC(=O)/C=C(/O)CCl | 7.7 |

C12H15NO

| isomer | ΔH relative to the lowest isomer listed (kcal/mol) |
| --- | --- |
| NC[C@H]1C[C@@H]1/C=C\Oc1ccccc1 | 0.0 |
| NC[C@H]1C[C@H]1/C=C\Oc1ccccc1 | 0.9 |
| NC[C@H]1C[C@@H]1/C=C/Oc1ccccc1 | 1.0 |
| NC[C@H]1C[C@H]1/C=C/Oc1ccccc1 | 2.1 |